Relaxed molecules, calculated positions (Å). Atoms in the order of the SMILES, hydrogens last

CC(C)[C@@H](N)C(=O)NCC(=O)O

atom x y z
C1 0.101 -3.189 -0.735
C2 0.239 -1.972 0.169
C3 -0.669 -2.087 1.388
C4 -0.015 -0.677 -0.614
N5 -1.359 -0.502 -1.162
C6 0.392 0.532 0.226
O7 1.399 0.527 0.915
N8 -0.435 1.603 0.140
C9 0.008 2.862 0.659
C10 1.002 3.545 -0.258
O11 1.314 3.173 -1.355
O12 1.489 4.661 0.317
H13 0.765 -3.121 -1.597
H14 -0.922 -3.295 -1.101
H15 0.347 -4.101 -0.193
H16 1.268 -1.905 0.520
H17 -0.408 -2.969 1.971
H18 -0.577 -1.217 2.037
H19 -1.717 -2.197 1.099
H20 0.675 -0.655 -1.462
H21 -2.060 -0.788 -0.489
H22 -1.483 -1.080 -1.981
H23 -1.116 1.561 -0.602
H24 0.491 2.708 1.621
H25 -0.837 3.533 0.806
H26 2.109 5.047 -0.315

Bonds of each atom but hydrogen, with their lengths:
C1: C2 1.522, H13 1.090, H14 1.092, H15 1.089
C2: C1 1.522, C3 1.524, C4 1.534, H16 1.089
C3: C2 1.524, H17 1.089, H18 1.089, H19 1.093
C4: C2 1.534, N5 1.462, C6 1.527, H20 1.093
N5: C4 1.462, H21 1.013, H22 1.010
C6: C4 1.527, O7 1.220, N8 1.356
O7: C6 1.220
N8: C6 1.356, C9 1.432, H23 1.008
C9: N8 1.432, C10 1.515, H24 1.087, H25 1.089
C10: C9 1.515, O11 1.200, O12 1.347
O11: C10 1.200
O12: C10 1.347, H26 0.966

Double bonds: C6=O7, C10=O11

Angles: C1–C2–C3 111°, C1–C2–C4 111°, C3–C2–C4 112°, C2–C4–N5 116°, C2–C4–C6 110°, N5–C4–C6 111°, C4–C6–O7 122°, C4–C6–N8 115°, O7–C6–N8 123°, C6–N8–C9 119°, N8–C9–C10 112°, C9–C10–O11 126°, C9–C10–O12 111°, O11–C10–O12 124°

O=CC[C@@H](C[N+](=O)[O-])c1ccc(C(F)(F)F)cc1

atom x y z
O1 1.116 -2.476 3.417
C2 1.711 -2.546 2.368
C3 1.362 -1.748 1.143
C4 0.215 -0.764 1.355
C5 0.532 0.350 2.363
N6 1.560 1.295 1.841
O7 2.705 0.866 1.733
O8 1.203 2.418 1.532
C9 -0.308 -0.198 0.054
C10 0.550 0.341 -0.904
C11 0.048 0.881 -2.081
C12 -1.321 0.878 -2.312
C13 -1.888 1.488 -3.558
F14 -0.965 1.639 -4.512
F15 -2.409 2.700 -3.320
F16 -2.874 0.740 -4.070
C17 -2.191 0.343 -1.368
C18 -1.681 -0.189 -0.192
H19 2.563 -3.236 2.253
H20 1.087 -2.467 0.364
H21 2.273 -1.259 0.795
H22 -0.597 -1.316 1.832
H23 -0.349 0.953 2.556
H24 0.933 -0.068 3.282
H25 1.619 0.350 -0.738
H26 0.720 1.299 -2.816
H27 -3.255 0.337 -1.554
H28 -2.357 -0.610 0.540

Bonds of each atom but hydrogen, with their lengths:
O1: C2 1.208
C2: O1 1.208, C3 1.503, H19 1.102
C3: C2 1.503, C4 1.526, H20 1.095, H21 1.091
C4: C3 1.526, C5 1.535, C9 1.512, H22 1.092
C5: C4 1.535, N6 1.491, H23 1.085, H24 1.086
N6: C5 1.491, O7 1.227, O8 1.218
O7: N6 1.227
O8: N6 1.218
C9: C4 1.512, C10 1.394, C18 1.395
C10: C9 1.394, C11 1.389, H25 1.082
C11: C10 1.389, C12 1.388, H26 1.080
C12: C11 1.388, C13 1.499, C17 1.391
C13: C12 1.499, F14 1.336, F15 1.341, F16 1.339
F14: C13 1.336
F15: C13 1.341
F16: C13 1.339
C17: C12 1.391, C18 1.388, H27 1.080
C18: C9 1.395, C17 1.388, H28 1.082

Double bonds: O1=C2, N6=O7
Aromatic bonds: C9:C10, C9:C18, C10:C11, C11:C12, C12:C17, C17:C18

Angles: O1–C2–C3 124°, C2–C3–C4 114°, C3–C4–C5 114°, C3–C4–C9 112°, C5–C4–C9 111°, C4–C5–N6 112°, C5–N6–O7 117°, C5–N6–O8 118°, O7–N6–O8 125°, C4–C9–C10 122°, C4–C9–C18 120°, C10–C9–C18 119°, C9–C10–C11 121°, C10–C11–C12 120°, C11–C12–C13 121°, C11–C12–C17 120°, C13–C12–C17 119°, C12–C13–F14 112°, C12–C13–F15 112°, C12–C13–F16 112°, F14–C13–F15 107°, F14–C13–F16 107°, F15–C13–F16 107°, C12–C17–C18 120°, C9–C18–C17 121°

N#Cc1ccc(C=C=CCBr)cc1

atom x y z
N1 1.014 4.330 -3.253
C2 0.831 3.319 -2.718
C3 0.599 2.068 -2.058
C4 0.886 0.872 -2.715
C5 0.656 -0.335 -2.073
C6 0.140 -0.369 -0.776
C7 -0.098 -1.667 -0.127
C8 -0.678 -1.802 1.042
C9 -1.249 -1.873 2.217
C10 -0.471 -1.815 3.486
Br11 -0.797 -0.106 4.386
C12 -0.137 0.838 -0.125
C13 0.088 2.048 -0.756
H14 1.281 0.895 -3.719
H15 0.875 -1.264 -2.583
H16 0.224 -2.553 -0.662
H17 -2.327 -1.952 2.293
H18 0.598 -1.865 3.314
H19 -0.781 -2.571 4.198
H20 -0.528 0.823 0.885
H21 -0.125 2.978 -0.251

Bonds of each atom but hydrogen, with their lengths:
N1: C2 1.158
C2: N1 1.158, C3 1.433
C3: C2 1.433, C4 1.394, C13 1.399
C4: C3 1.394, C5 1.386, H14 1.079
C5: C4 1.386, C6 1.396, H15 1.082
C6: C5 1.396, C7 1.471, C12 1.399
C7: C6 1.471, C8 1.312, H16 1.084
C8: C7 1.312, C9 1.308
C9: C8 1.308, C10 1.490, H17 1.084
C10: C9 1.490, Br11 1.959, H18 1.084, H19 1.084
Br11: C10 1.959
C12: C6 1.399, C13 1.383, H20 1.083
C13: C3 1.399, C12 1.383, H21 1.079

Double bonds: C7=C8, C8=C9
Triple bond: N1#C2
Aromatic bonds: C3:C4, C3:C13, C4:C5, C5:C6, C6:C12, C12:C13

Angles: N1–C2–C3 180°, C2–C3–C4 120°, C2–C3–C13 120°, C4–C3–C13 120°, C3–C4–C5 120°, C4–C5–C6 121°, C5–C6–C7 119°, C5–C6–C12 119°, C7–C6–C12 122°, C6–C7–C8 124°, C7–C8–C9 177°, C8–C9–C10 122°, C9–C10–Br11 110°, C6–C12–C13 121°, C3–C13–C12 120°

C#Cc1cc(C#N)n[nH]1

atom x y z
C1 -1.925 -2.040 -1.586
C2 -1.237 -1.241 -1.000
C3 -0.437 -0.293 -0.318
C4 0.774 -0.411 0.333
C5 1.040 0.888 0.803
C6 2.178 1.319 1.550
N7 3.116 1.625 2.154
N8 0.076 1.752 0.475
N9 -0.799 1.012 -0.201
H10 -2.525 -2.750 -2.101
H11 1.370 -1.297 0.450
H12 -1.632 1.440 -0.562

Bonds of each atom but hydrogen, with their lengths:
C1: C2 1.206, H10 1.063
C2: C1 1.206, C3 1.416
C3: C2 1.416, C4 1.380, N9 1.359
C4: C3 1.380, C5 1.407, H11 1.074
C5: C4 1.407, C6 1.428, N8 1.335
C6: C5 1.428, N7 1.157
N7: C6 1.157
N8: C5 1.335, N9 1.330
N9: C3 1.359, N8 1.330, H12 1.004

Triple bonds: C1#C2, C6#N7
Aromatic bonds: C3:C4, C3:N9, C4:C5, C5:N8, N8:N9

Angles: C1–C2–C3 179°, C2–C3–C4 132°, C2–C3–N9 122°, C4–C3–N9 106°, C3–C4–C5 104°, C4–C5–C6 127°, C4–C5–N8 112°, C6–C5–N8 121°, C5–C6–N7 178°, C5–N8–N9 104°, C3–N9–N8 114°

O=C(O)C(=O)CCl

atom x y z
O1 0.090 -1.702 -1.055
C2 0.653 -1.098 -0.186
O3 1.745 -1.519 0.442
C4 0.163 0.270 0.314
O5 0.776 0.826 1.190
C6 -1.073 0.784 -0.370
Cl7 -1.569 2.356 0.241
H8 1.977 -0.835 1.090
H9 -1.879 0.066 -0.228
H10 -0.883 0.851 -1.439

Bonds of each atom but hydrogen, with their lengths:
O1: C2 1.199
C2: O1 1.199, O3 1.328, C4 1.537
O3: C2 1.328, H8 0.970
C4: C2 1.537, O5 1.205, C6 1.503
O5: C4 1.205
C6: C4 1.503, Cl7 1.758, H9 1.089, H10 1.088
Cl7: C6 1.758

Double bonds: O1=C2, C4=O5

Angles: O1–C2–O3 125°, O1–C2–C4 122°, O3–C2–C4 113°, C2–C4–O5 119°, C2–C4–C6 115°, O5–C4–C6 126°, C4–C6–Cl7 112°

CN(C)c1cc(-c2ccc([N+](=O)[O-])cc2)n[nH]1

atom x y z
C1 1.040 0.187 -4.447
N2 0.935 1.013 -3.258
C3 0.086 2.179 -3.415
C4 0.745 0.338 -2.068
C5 0.125 0.718 -0.892
C6 0.321 -0.375 -0.013
C7 -0.118 -0.512 1.378
C8 0.098 -1.711 2.068
C9 -0.306 -1.852 3.384
C10 -0.931 -0.781 4.007
N11 -1.362 -0.925 5.401
O12 -1.152 -1.995 5.953
O13 -1.908 0.034 5.929
C14 -1.162 0.419 3.355
C15 -0.751 0.545 2.037
N16 0.994 -1.360 -0.597
N17 1.234 -0.908 -1.847
H18 1.894 -0.485 -4.370
H19 0.136 -0.404 -4.633
H20 1.219 0.833 -5.302
H21 0.237 2.855 -2.576
H22 0.373 2.700 -4.326
H23 -0.978 1.919 -3.471
H24 -0.393 1.640 -0.703
H25 0.584 -2.527 1.554
H26 -0.149 -2.768 3.930
H27 -1.652 1.226 3.877
H28 -0.921 1.478 1.518
H29 1.763 -1.482 -2.474

Bonds of each atom but hydrogen, with their lengths:
C1: N2 1.452, H18 1.089, H19 1.096, H20 1.086
N2: C1 1.452, C3 1.451, C4 1.381
C3: N2 1.451, H21 1.088, H22 1.088, H23 1.097
C4: N2 1.381, C5 1.383, N17 1.357
C5: C4 1.383, C6 1.416, H24 1.074
C6: C5 1.416, C7 1.465, N16 1.328
C7: C6 1.465, C8 1.400, C15 1.397
C8: C7 1.400, C9 1.384, H25 1.080
C9: C8 1.384, C10 1.388, H26 1.078
C10: C9 1.388, N11 1.466, C14 1.385
N11: C10 1.466, O12 1.222, O13 1.223
O12: N11 1.222
O13: N11 1.223
C14: C10 1.385, C15 1.386, H27 1.079
C15: C7 1.397, C14 1.386, H28 1.081
N16: C6 1.328, N17 1.351
N17: C4 1.357, N16 1.351, H29 1.001

Double bond: N11=O12
Aromatic bonds: C4:C5, C4:N17, C5:C6, C6:N16, C7:C8, C7:C15, C8:C9, C9:C10, C10:C14, C14:C15, N16:N17

Angles: C1–N2–C3 114°, C1–N2–C4 116°, C3–N2–C4 114°, N2–C4–C5 131°, N2–C4–N17 123°, C5–C4–N17 106°, C4–C5–C6 105°, C5–C6–C7 128°, C5–C6–N16 112°, C7–C6–N16 120°, C6–C7–C8 120°, C6–C7–C15 121°, C8–C7–C15 119°, C7–C8–C9 121°, C8–C9–C10 119°, C9–C10–N11 119°, C9–C10–C14 122°, N11–C10–C14 119°, C10–N11–O12 118°, C10–N11–O13 118°, O12–N11–O13 125°, C10–C14–C15 118°, C7–C15–C14 121°, C6–N16–N17 104°, C4–N17–N16 113°